Reaction enthalpies from bond strengths, calculated (gas phase, 298.15 K, bond dissociation enthalpies in kJ/mol, ±2 kJ/mol):

NC1CCCC(F)C1 + ClCl -> FC1CCCC(Cl)C1 + NCl
Broken: C-N in NC1CCCC(F)C1 361.5, Cl-Cl in ClCl 242.0
Formed: C-Cl in FC1CCCC(Cl)C1 357.8, N-Cl in NCl 256.4
ΔH = 603.5 - 614.2 = -10.7 kJ/mol